**Bond strengths (computed, gas phase, 298.15 K, machine-learned potential, ±0.02 eV)**

COC1CC(OC(C)=O)CCC1=O:

bond: radicals formed; bond dissociation enthalpy (eV)
- C-O: COC1CC([O])CCC1=O + C[C]=O; 4.380
- C-H: COC1[CH]C(OC(C)=O)CCC1=O + [H]; 4.378
- C-H: COC1CC(OC(C)=O)[CH]CC1=O + [H]; 4.351
- C-H: COC1C[C](OC(C)=O)CCC1=O + [H]; 4.334
- C-H: [CH2]C(=O)OC1CCC(=O)C(OC)C1 + [H]; 4.271
- C-H: [CH2]OC1CC(OC(C)=O)CCC1=O + [H]; 4.209
- C-C: COC1CC(O[C]=O)CCC1=O + [CH3]; 4.085
- C-H: COC1CC(OC(C)=O)C[CH]C1=O + [H]; 3.986
- C-O: COC1C[CH]CCC1=O + CC([O])=O; 3.913
- C-O: [CH3] + CC(=O)OC1CCC(=O)C([O])C1; 3.597
- C-H: CO[C]1CC(OC(C)=O)CCC1=O + [H]; 3.581
- C-O: C[O] + CC(=O)OC1C[CH]C(=O)CC1; 3.341

COC1CC(S)CCC1=O:

- C-H: COC1[CH]C(S)CCC1=O + [H]; 4.384
- C-H: COC1CC(S)[CH]CC1=O + [H]; 4.310
- C-H: [CH2]OC1CC(S)CCC1=O + [H]; 4.217
- C-H: COC1C[C](S)CCC1=O + [H]; 4.069
- C-H: COC1CC(S)C[CH]C1=O + [H]; 3.991
- S-H: COC1CC([S])CCC1=O + [H]; 3.809
- C-H: CO[C]1CC(S)CCC1=O + [H]; 3.602
- C-O: [CH3] + [O]C1CC(S)CCC1=O; 3.580
- C-O: C[O] + O=C1[CH]CC(S)CC1; 3.367
- C-S: COC1C[CH]CCC1=O + [SH]; 3.244